## Calculated enthalpies of homolysis of CP(C)c1ccc2c(C(C#N)Cc3c[nH]cn3)[nH]cc2c1 (isolated molecules, 298.15 K, ±0.7 kcal/mol)

bond	radicals formed	enthalpy of homolysis (kcal/mol)
C-C	CP(C)c1ccc2c([CH]C#N)[nH]cc2c1 + [CH2]c1c[nH]cn1	55.3
C-P	methyl radical, [CH3] + C[P]c1ccc2c(C(C#N)Cc3c[nH]cn3)[nH]cc2c1	69.1
C-H	CP(C)c1ccc2c([C](C#N)Cc3c[nH]cn3)[nH]cc2c1 + hydrogen atom, [H]	71.6
N-H	CP(C)c1ccc2c(c1)=C[N]C=2C(C#N)Cc1c[nH]cn1 + hydrogen atom, [H]	81.6
C-P	C[P]C + N#CC(Cc1c[nH]cn1)c1[nH]cc2c[c]ccc12	85.7
C-H	CP(C)c1ccc2c(C(C#N)[CH]c3c[nH]cn3)[nH]cc2c1 + hydrogen atom, [H]	91.2
N-H	CP(C)c1ccc2c(C(C#N)CC3=C[N]C=N3)[nH]cc2c1 + hydrogen atom, [H]	97.3
C-H	[CH2]P(C)c1ccc2c(C(C#N)Cc3c[nH]cn3)[nH]cc2c1 + hydrogen atom, [H]	98.9
C-C	CP(C)c1ccc2c([CH]Cc3c[nH]cn3)[nH]cc2c1 + [C]#N	100.2
C-C	CP(C)c1ccc2[c][nH]cc2c1 + N#C[CH]Cc1c[nH]cn1	103.9
C-H	CP(C)c1[c]cc2c(C(C#N)Cc3c[nH]cn3)[nH]cc2c1 + hydrogen atom, [H]	110.9
C-H	CP(C)c1[c]c2c[nH]c(C(C#N)Cc3c[nH]cn3)c2cc1 + hydrogen atom, [H]	111.1
C-H	CP(C)c1c[c]c2c(C(C#N)Cc3c[nH]cn3)[nH]cc2c1 + hydrogen atom, [H]	111.8
C-C	[CH2]C(C#N)c1[nH]cc2cc(P(C)C)ccc12 + [c]1c[nH]cn1	115.3
C-H	CP(C)c1ccc2c(C(C#N)Cc3c[nH]cn3)[nH][c]c2c1 + hydrogen atom, [H]	117.7
C-H	CP(C)c1ccc2c(C(C#N)Cc3c[nH][c]n3)[nH]cc2c1 + hydrogen atom, [H]	118.0
C-H	CP(C)c1ccc2c(C(C#N)Cc3[c][nH]cn3)[nH]cc2c1 + hydrogen atom, [H]	121.5